# Conformers (computed, gas phase, atoms numbered as in the SMILES, hydrogens last, ±0.4 kJ/mol)

## CO[C@H]1N[C@@H]1C(=O)OC/C=N/O

conformer	shape	energy above the lowest (kJ/mol)
1	C1-O2-C3-N4 75°; N4-C5-C6-O7 -20°; C5-C6-O8-C9 180°; C6-O8-C9-C10 -77°; O8-C9-C10-N11 -114°	0.00
2	C1-O2-C3-N4 74°; N4-C5-C6-O7 -22°; C5-C6-O8-C9 178°; C6-O8-C9-C10 76°; O8-C9-C10-N11 114°	0.21
3	C1-O2-C3-N4 75°; N4-C5-C6-O7 -21°; C5-C6-O8-C9 179°; C6-O8-C9-C10 -179°; O8-C9-C10-N11 -123°	1.67
4	C1-O2-C3-N4 -158°; N4-C5-C6-O7 -20°; C5-C6-O8-C9 179°; C6-O8-C9-C10 -78°; O8-C9-C10-N11 -115°	3.74
5	C1-O2-C3-N4 75°; N4-C5-C6-O7 -21°; C5-C6-O8-C9 -179°; C6-O8-C9-C10 85°; O8-C9-C10-N11 -129°	5.19

## CO[C@H]1N[C@@H]1C(=O)OC/C=N\O

conformer	shape	energy above the lowest (kJ/mol)
1	C1-O2-C3-N4 76°; N4-C5-C6-O7 -19°; C5-C6-O8-C9 179°; C6-O8-C9-C10 -179°; O8-C9-C10-N11 -179°	0.00
2	C1-O2-C3-N4 76°; N4-C5-C6-O7 -19°; C5-C6-O8-C9 179°; C6-O8-C9-C10 -75°; O8-C9-C10-N11 -173°	0.45
3	C1-O2-C3-N4 76°; N4-C5-C6-O7 -20°; C5-C6-O8-C9 180°; C6-O8-C9-C10 -72°; O8-C9-C10-N11 -88°	5.41
4	C1-O2-C3-N4 75°; N4-C5-C6-O7 -21°; C5-C6-O8-C9 178°; C6-O8-C9-C10 75°; O8-C9-C10-N11 99°	5.64

## N#Cc1ccc([C@H]2C[N@@]2OC(F)(F)F)cc1

conformer	shape	energy above the lowest (kJ/mol)
1	C5-C6-C7-C8 171°; C8-N9-O10-C11 177°; N9-O10-C11-F12 -60°	0.00
2	C5-C6-C7-C8 13°; C8-N9-O10-C11 -177°; N9-O10-C11-F12 -178°	0.45

## CS(=O)(=O)c1ccc(NC(=O)N[C@]23CCO[C@@H]2CCCN3)cc1

conformer	shape	energy above the lowest (kJ/mol)
1	C1-S2-C5-C6 93°; C7-C8-N9-C10 -165°; C8-N9-C10-O11 -4°; N9-C10-N12-C13 172°; C10-N12-C13-C14 -71°; N12 on C13 axial; C14 on C13 equatorial; O16 on C17 equatorial; hydrogen bond N21-H···O11 2.29 Å	0.00
2	C1-S2-C5-C6 91°; C7-C8-N9-C10 9°; C8-N9-C10-O11 -2°; N9-C10-N12-C13 171°; C10-N12-C13-C14 -70°; N12 on C13 axial; C14 on C13 equatorial; O16 on C17 equatorial; hydrogen bond N21-H···O11 2.30 Å	0.12
3	C1-S2-C5-C6 -90°; C7-C8-N9-C10 -48°; C8-N9-C10-O11 -177°; N9-C10-N12-C13 171°; C10-N12-C13-C14 -71°; N12 on C13 axial; C14 on C13 equatorial; O16 on C17 equatorial	4.44
4	C1-S2-C5-C6 87°; C7-C8-N9-C10 -9°; C8-N9-C10-O11 -7°; N9-C10-N12-C13 -49°; C10-N12-C13-C14 -52°; N12 on C13 axial; C14 on C13 equatorial; O16 on C17 equatorial	21.36

## COC[C@](C[C@H](O)C(C)=O)(CC(C)(C)C)n1nnnc1CN

conformer	shape	energy above the lowest (kJ/mol)
1	C1-O2-C3-C4 177°; O2-C3-C4-C5 -43°; C3-C4-C5-C6 -48°; C4-C5-C6-O7 -67°; C5-C6-O7-H31 -123°; hydrogen bond O7-H···O10 1.95 Å	0.00
2	C1-O2-C3-C4 -179°; O2-C3-C4-C5 -173°; C3-C4-C5-C6 -47°; C4-C5-C6-O7 -46°; C5-C6-O7-H31 -121°; hydrogen bond O7-H···O10 1.95 Å	3.78
3	C1-O2-C3-C4 177°; O2-C3-C4-C5 81°; C3-C4-C5-C6 -60°; C4-C5-C6-O7 -69°; C5-C6-O7-H31 -125°; hydrogen bond O7-H···O10 1.94 Å	5.70
4	C1-O2-C3-C4 179°; O2-C3-C4-C5 -48°; C3-C4-C5-C6 -58°; C4-C5-C6-O7 -157°; C5-C6-O7-H31 170°	8.67
5	C1-O2-C3-C4 -91°; O2-C3-C4-C5 -40°; C3-C4-C5-C6 -50°; C4-C5-C6-O7 -66°; C5-C6-O7-H31 -126°; hydrogen bond O7-H···O10 1.94 Å	11.15

## CC#CC#CCOC(F)(F)F

conformer	shape	energy above the lowest (kJ/mol)
1	C5-C6-O7-C8 180°; C6-O7-C8-F9 60°	0.00
2	C5-C6-O7-C8 -90°; C6-O7-C8-F9 57°	0.95